# Computed reaction energies (gas phase, 298.15 K, ±3 kJ/mol)

reaction,type,heat of reaction (kJ/mol),ΔG (kJ/mol)
CSc1cccc(F)n1 + OO ⇌ CS(=O)c1cccc(F)n1 + O,oxidation of the sulfur atom with hydrogen peroxide,-202.0,-195.5
CSc1cccc(F)n1 + O[N+](=O)[O-] ⇌ CSc1nc(F)ccc1[N+](=O)[O-] + O,nitration of the aromatic ring with nitric acid,-109.6,-100.9
CSc1cccc(F)n1 + ClCl ⇌ CSc1ccc(Cl)c(F)n1 + Cl,chlorination of the aromatic ring,-107.6,-105.7
CSc1cccc(F)n1 + ClCl ⇌ CSc1cc(Cl)cc(F)n1 + Cl,chlorination of the aromatic ring,-119.3,-117.3
CSc1cccc(N(C)C)n1 + OO ⇌ CN(C)c1cccc(S(C)=O)n1 + O,oxidation of the sulfur atom with hydrogen peroxide,-206.9,-200.4
CSc1cccc(N(C)C)n1 + ClCl ⇌ CSc1cccc(N(C)CCl)n1 + Cl,chlorination of a saturated carbon,-139.6,-134.0
CSc1cccc(N(C)C)n1 + O[N+](=O)[O-] ⇌ CSc1cc([N+](=O)[O-])cc(N(C)C)n1 + O,nitration of the aromatic ring with nitric acid,-123.8,-118.5
CSc1cccc(N(C)C)n1 + ClCl ⇌ CSc1nc(N(C)C)ccc1Cl + Cl,chlorination of the aromatic ring,-118.8,-115.7
CSc1cccc(NC(C)=O)n1 + O[N+](=O)[O-] ⇌ CSc1cc([N+](=O)[O-])cc(NC(C)=O)n1 + O,nitration of the aromatic ring with nitric acid,-115.2,-109.4
CSc1cccc(NC(C)=O)n1 + O ⇌ CC(=O)O + CSc1cccc(N)n1,hydrolysis of the C(=O)-N bond,5.8,0.3
CSc1cccc(NC(C)=O)n1 + ClCl ⇌ CSc1nc(NC(C)=O)ccc1Cl + Cl,chlorination of the aromatic ring,-117.8,-114.5
CSc1cccc(NC(C)=O)n1 + C ⇌ CC + CSc1cccc(NC=O)n1,exchange of groups with methane,37.1,36.6
CSc1cccc(S(C)(=O)=O)n1 + ClCl ⇌ CSc1cccc(S(=O)(=O)CCl)n1 + Cl,chlorination of a saturated carbon,-97.6,-94.3
CSc1cccc(S(C)(=O)=O)n1 + O[N+](=O)[O-] ⇌ CSc1nc(S(C)(=O)=O)ccc1[N+](=O)[O-] + O,nitration of the aromatic ring with nitric acid,-102.1,-93.6
CSc1cccc(S(C)(=O)=O)n1 + OO ⇌ CS(=O)c1cccc(S(C)(=O)=O)n1 + O,oxidation of the sulfur atom with hydrogen peroxide,-200.6,-194.2
CSc1cccc(S(C)(=O)=O)n1 + O[N+](=O)[O-] ⇌ CSc1ccc([N+](=O)[O-])c(S(C)(=O)=O)n1 + O,nitration of the aromatic ring with nitric acid,-81.7,-75.1